Isomers, calculated (gas phase, 298.15 K, machine-learned potential, ±0.014 eV)

**C21H33N3**

{"isomer": "C#C[C@H]1C[C@](C)(Cc2cc(C)ccc2CC)N[C@H](N)[C@H](N)[C@H]1CC", "delta_h_relative_to_the_lowest_isomer_listed_ev": 0.000}
{"isomer": "C#C[C@H]1C[C@](C)(Cc2cc(C)ccc2CC)N[C@H](N)[C@@H](N)[C@@H]1CC", "delta_h_relative_to_the_lowest_isomer_listed_ev": 0.066}
{"isomer": "C#C[C@H]1C[C@](C)(Cc2cc(C)ccc2CC)N[C@@H](N)[C@H](N)[C@@H]1CC", "delta_h_relative_to_the_lowest_isomer_listed_ev": 0.195}
{"isomer": "C#C[C@H]1C[C@](C)(Cc2cc(C)ccc2CC)N[C@@H](N)[C@@H](N)[C@H]1CC", "delta_h_relative_to_the_lowest_isomer_listed_ev": 0.146}

**C15H24N2O2**

{"isomer": "C(=N/C1CCCCC1)/[C@H]1OC[C@@H]2[C@H]3NCC[C@@H]3O[C@@H]21", "delta_h_relative_to_the_lowest_isomer_listed_ev": 0.711}
{"isomer": "C(=N/C1CCCCC1)/[C@H]1OC[C@H]2[C@@H]3NCC[C@@H]3O[C@H]21", "delta_h_relative_to_the_lowest_isomer_listed_ev": 0.001}
{"isomer": "C(=N/C1CCCCC1)/[C@H]1OC[C@H]2[C@H]3NCC[C@H]3O[C@H]21", "delta_h_relative_to_the_lowest_isomer_listed_ev": 0.000}